## Conformers of Nc1ccc(CN(C=O)CCCl)cc1 (computed, gas phase, atoms numbered as in the SMILES, hydrogens last, ±0.4 kJ/mol)

| conformer | shape | relative energy (kJ/mol) |
| --- | --- | --- |
| 1 | H15-N1-C2-C3 -157°; C4-C5-C6-N7 -59°; C5-C6-N7-C8 118°; C6-N7-C8-O9 -180°; C6-N7-C10-C11 -103° | 0.00 |
| 2 | H15-N1-C2-C3 26°; C4-C5-C6-N7 -123°; C5-C6-N7-C8 -115°; C6-N7-C8-O9 178°; C6-N7-C10-C11 106° | 0.01 |
| 3 | H15-N1-C2-C3 -25°; C4-C5-C6-N7 -105°; C5-C6-N7-C8 -114°; C6-N7-C8-O9 176°; C6-N7-C10-C11 -97° | 2.17 |
| 4 | H15-N1-C2-C3 -27°; C4-C5-C6-N7 -63°; C5-C6-N7-C8 112°; C6-N7-C8-O9 0°; C6-N7-C10-C11 -73° | 4.20 |
| 5 | H15-N1-C2-C3 -26°; C4-C5-C6-N7 -133°; C5-C6-N7-C8 -117°; C6-N7-C8-O9 -178°; C6-N7-C10-C11 92° | 4.89 |